Conformers, calculated (gas phase, atoms numbered as in the SMILES, hydrogens last, ±0.4 kJ/mol):

COC(=O)[C@H]1CC[C@H](NC(=O)N[C@@H]2C[C@@H]3CCCC[C@]3(SC)C2)O1

conformer: shape, relative energy (kJ/mol)
1: C1-O2-C3-O4 -3°; O2-C3-C5-C6 167°; C7-C8-N9-C10 174°; C8-N9-C10-O11 -153°; N9-C10-N12-C13 177°; C14 on C15 equatorial; S21 on C20 equatorial; C23 on C20 axial; hydrogen bond N12-H···O24 2.05 Å, 0.0
2: C1-O2-C3-O4 1°; O2-C3-C5-C6 89°; C7-C8-N9-C10 82°; C8-N9-C10-O11 -16°; N9-C10-N12-C13 169°; C14 on C15 equatorial; S21 on C20 equatorial; C23 on C20 axial, 5.9
3: C1-O2-C3-O4 1°; O2-C3-C5-C6 87°; C7-C8-N9-C10 82°; C8-N9-C10-O11 -15°; N9-C10-N12-C13 168°; C14 on C15 axial; S21 on C20 axial; C23 on C20 equatorial, 6.2
4: C1-O2-C3-O4 1°; O2-C3-C5-C6 88°; C7-C8-N9-C10 78°; C8-N9-C10-O11 -15°; N9-C10-N12-C13 167°; C14 on C15 equatorial; S21 on C20 equatorial; C23 on C20 axial, 14.6
5: C1-O2-C3-O4 1°; O2-C3-C5-C6 86°; C7-C8-N9-C10 83°; C8-N9-C10-O11 -16°; N9-C10-N12-C13 168°, 15.5

COC(=O)[C@H]1CC[C@@H](NC(=O)N[C@H]2C[C@H]3CCCC[C@]3(SC)C2)O1

1: C1-O2-C3-O4 1°; O2-C3-C5-C6 91°; C7-C8-N9-C10 -154°; C8-N9-C10-O11 21°; N9-C10-N12-C13 -165°; C14 on C15 equatorial; S21 on C20 axial; C23 on C20 equatorial; hydrogen bond N9-H···O4 2.19 Å, 0.0
2: C1-O2-C3-O4 1°; O2-C3-C5-C6 90°; C7-C8-N9-C10 -155°; C8-N9-C10-O11 20°; N9-C10-N12-C13 -166°; C14 on C15 equatorial; S21 on C20 axial; C23 on C20 equatorial; hydrogen bond N9-H···O4 2.21 Å, 0.0
3: C1-O2-C3-O4 1°; O2-C3-C5-C6 -92°; C7-C8-N9-C10 -154°; C8-N9-C10-O11 22°; N9-C10-N12-C13 -165°; C14 on C15 equatorial; S21 on C20 axial; C23 on C20 equatorial, 9.6
4: C1-O2-C3-O4 -1°; O2-C3-C5-C6 171°; C7-C8-N9-C10 -86°; C8-N9-C10-O11 -5°; N9-C10-N12-C13 5°; C14 on C15 equatorial; S21 on C20 axial; C23 on C20 equatorial, 19.8
5: C1-O2-C3-O4 1°; O2-C3-C5-C6 87°; C7-C8-N9-C10 -94°; C8-N9-C10-O11 12°; N9-C10-N12-C13 -165°; hydrogen bond N9-H···O4 2.16 Å, 26.5

COC(=O)[C@H]1CC[C@H](NC(C)=O)[C@H]2CCC[C@H]21

1: C1-O2-C3-O4 -1°; O2-C3-C5-C6 170°; C7-C8-N9-C10 88°; C8-N9-C10-C11 -179°; C3 on C5 equatorial; N9 on C8 equatorial; C14 on C13 equatorial; C16 on C17 axial, 0.0
2: C1-O2-C3-O4 0°; O2-C3-C5-C6 1°; C7-C8-N9-C10 133°; C8-N9-C10-C11 176°; C3 on C5 equatorial; N9 on C8 equatorial; C14 on C13 equatorial; C16 on C17 axial, 2.4
3: C1-O2-C3-O4 1°; O2-C3-C5-C6 -19°; C7-C8-N9-C10 84°; C8-N9-C10-C11 -178°; C3 on C5 equatorial; N9 on C8 equatorial; C14 on C13 equatorial; C16 on C17 axial, 2.9
4: C1-O2-C3-O4 -1°; O2-C3-C5-C6 166°; C7-C8-N9-C10 -63°; C8-N9-C10-C11 -178°; C3 on C5 equatorial; N9 on C8 equatorial; C14 on C13 equatorial; C16 on C17 axial, 6.4
5: C1-O2-C3-O4 0°; O2-C3-C5-C6 169°; C7-C8-N9-C10 94°; C8-N9-C10-C11 10°; C3 on C5 equatorial; N9 on C8 equatorial; C14 on C13 equatorial; C16 on C17 axial, 9.6

COC(=O)[C@H]1CC[C@@H](NC(C)=O)[C@H]2CCC[C@H]21

1: C1-O2-C3-O4 -2°; O2-C3-C5-C6 147°; C7-C8-N9-C10 -84°; C8-N9-C10-C11 175°; C3 on C5 axial; N9 on C8 equatorial; C14 on C13 axial; C16 on C17 equatorial, 0.0
2: C1-O2-C3-O4 0°; O2-C3-C5-C6 170°; C7-C8-N9-C10 -83°; C8-N9-C10-C11 175°, 5.4
3: C1-O2-C3-O4 1°; O2-C3-C5-C6 -31°; C7-C8-N9-C10 -81°; C8-N9-C10-C11 175°; C3 on C5 axial; N9 on C8 equatorial; C14 on C13 axial; C16 on C17 equatorial, 6.1
4: C1-O2-C3-O4 0°; O2-C3-C5-C6 44°; C7-C8-N9-C10 -78°; C8-N9-C10-C11 177°, 8.6

COC(=O)[C@H]1CC[C@H](NC(C)=O)[C@H]2CCCC[C@@H]21

1: C1-O2-C3-O4 0°; O2-C3-C5-C6 104°; C7-C8-N9-C10 131°; C8-N9-C10-C11 -179°; C3 on C5 equatorial; N9 on C8 equatorial; C14 on C13 equatorial; C17 on C18 equatorial; C8 on C13 equatorial; C5 on C18 equatorial, 0.0
2: C1-O2-C3-O4 1°; O2-C3-C5-C6 94°; C7-C8-N9-C10 81°; C8-N9-C10-C11 -174°; C3 on C5 equatorial; N9 on C8 equatorial; C14 on C13 equatorial; C17 on C18 equatorial; C8 on C13 equatorial; C5 on C18 equatorial, 0.9
3: C1-O2-C3-O4 0°; O2-C3-C5-C6 -67°; C7-C8-N9-C10 132°; C8-N9-C10-C11 -180°; C3 on C5 equatorial; N9 on C8 equatorial; C14 on C13 equatorial; C17 on C18 equatorial; C8 on C13 equatorial; C5 on C18 equatorial, 1.3
4: C1-O2-C3-O4 0°; O2-C3-C5-C6 111°; C7-C8-N9-C10 -67°; C8-N9-C10-C11 -177°; C3 on C5 equatorial; N9 on C8 equatorial; C14 on C13 equatorial; C17 on C18 equatorial; C8 on C13 equatorial; C5 on C18 equatorial, 4.0

COC(=O)[C@H]1CC[C@H](NC(C)=O)C[C@H]1/C(C)=C/n1cnc(C)c1

1: C1-O2-C3-O4 2°; O2-C3-C5-C6 -13°; C7-C8-N9-C10 159°; C8-N9-C10-C11 179°; C13-C14-C15-C16 -173°; C3 on C5 equatorial; N9 on C8 equatorial; C15 on C14 axial, 0.0
2: C1-O2-C3-O4 1°; O2-C3-C5-C6 -56°; C7-C8-N9-C10 78°; C8-N9-C10-C11 176°; C13-C14-C15-C16 -169°; C3 on C5 axial; N9 on C8 axial; C15 on C14 equatorial, 2.3
3: C1-O2-C3-O4 3°; O2-C3-C5-C6 -25°; C7-C8-N9-C10 155°; C8-N9-C10-C11 179°; C13-C14-C15-C16 39°; C3 on C5 equatorial; N9 on C8 equatorial; C15 on C14 axial, 3.2
4: C1-O2-C3-O4 -1°; O2-C3-C5-C6 122°; C7-C8-N9-C10 161°; C8-N9-C10-C11 -174°; C13-C14-C15-C16 57°; C3 on C5 axial; N9 on C8 axial; C15 on C14 equatorial, 3.6
5: C1-O2-C3-O4 2°; O2-C3-C5-C6 -61°; C7-C8-N9-C10 161°; C8-N9-C10-C11 -177°; C13-C14-C15-C16 -163°; C3 on C5 axial; N9 on C8 axial; C15 on C14 equatorial, 9.4